Reaction enthalpies from bond strengths, computed (isolated molecules, 298.15 K, bond dissociation enthalpies in kJ/mol, from a machine-learned potential, ±3 kJ/mol)

N#CCC(N)(C#N)Cc1cccs1 + chloromethane, CCl → methane, C + N#CC(Cl)C(N)(C#N)Cc1cccs1: ΔH 7.6 kJ/mol
  broken: H-C in N#CCC(N)(C#N)Cc1cccs1 399.7, C-Cl in chloromethane, CCl 349.7
  formed: H-C in methane, C 438.0, C-Cl in N#CC(Cl)C(N)(C#N)Cc1cccs1 303.8